Distorted molecules, computed positions (Å) and forces (eV/Å, ±0.009). Atoms in the order of the SMILES, hydrogens last

C=C(C)/N=C\C=C\CC(C)=O

Energy above the relaxed shape: 1.57 eV

atom x y z Fx Fy Fz
C1 -2.09 1.10 2.53 0.46 0.32 0.19
C2 -2.67 0.79 1.37 -0.70 4.11 1.57
C3 -3.45 1.76 0.53 -0.03 0.81 0.05
N4 -2.93 -0.42 0.96 6.06 -7.79 -4.13
C5 -1.66 -1.10 0.43 -4.41 2.25 1.94
C6 -0.33 -0.52 0.29 -1.22 0.26 0.34
C7 0.69 -1.25 -0.19 0.22 -0.27 -0.14
C8 2.07 -0.72 -0.36 -0.04 0.02 0.03
C9 2.64 -0.98 -1.75 0.00 0.01 -0.03
C10 3.93 -0.27 -2.08 0.02 0.01 -0.02
O11 2.09 -1.72 -2.54 -0.01 0.00 0.01
H12 -2.16 2.10 2.92 0.18 0.06 -0.09
H13 -1.57 0.35 3.11 -0.16 -0.07 0.05
H14 -3.45 2.75 0.99 -0.02 0.10 -0.06
H15 -4.47 1.41 0.41 0.02 -0.02 0.02
H16 -3.01 1.83 -0.47 0.02 -0.03 0.03
H17 -1.77 -2.12 0.08 -0.40 0.23 0.16
H18 -0.19 0.51 0.59 0.01 0.01 0.03
H19 0.52 -2.28 -0.48 0.02 0.00 0.01
H20 2.76 -1.21 0.34 -0.01 0.00 0.00
H21 2.12 0.35 -0.14 0.00 0.00 0.00
H22 4.67 -0.47 -1.31 0.00 0.00 0.01
H23 4.29 -0.60 -3.04 -0.01 0.00 0.01
H24 3.76 0.81 -2.09 0.00 -0.02 0.00

CP(C)/C=N/OC(=O)CS(C)(=O)=O

Energy above the relaxed shape: 0.33 eV

atom x y z Fx Fy Fz
C1 1.22 -2.71 -1.96 1.09 -1.03 1.45
P2 -0.05 -3.17 -0.70 -0.18 0.42 -0.50
C3 0.83 -2.68 0.80 -1.22 1.48 0.54
C4 -1.07 -1.65 -0.94 0.26 -1.45 -1.19
N5 -1.28 -0.87 0.01 -0.38 1.16 1.03
O6 -2.17 0.20 -0.45 0.13 -0.25 0.06
C7 -2.02 1.33 0.24 -0.83 2.22 0.15
O8 -2.70 2.32 -0.07 1.32 -2.03 0.53
C9 -0.98 1.40 1.38 -1.26 0.82 -1.31
S10 0.57 1.94 0.74 2.86 -0.58 2.19
C11 0.33 3.58 0.21 -0.85 0.94 0.24
O12 0.94 1.15 -0.39 -0.31 -0.27 -0.54
O13 1.51 1.95 1.87 -1.69 0.21 -1.55
H14 2.01 -3.51 -1.92 -0.62 0.70 -0.05
H15 0.78 -2.75 -2.92 -0.53 0.07 -1.35
H16 1.67 -1.75 -1.75 0.00 0.12 -0.06
H17 0.13 -2.68 1.65 0.24 -0.10 -0.26
H18 1.61 -3.35 1.01 1.14 -1.15 0.26
H19 1.24 -1.67 0.73 -0.05 -0.12 -0.10
H20 -1.53 -1.49 -1.92 0.10 0.04 0.13
H21 -1.33 2.14 2.08 -0.07 0.28 0.18
H22 -0.83 0.48 1.85 0.39 -1.05 0.42
H23 1.27 3.92 -0.20 0.30 -0.16 -0.20
H24 0.11 4.21 1.08 -0.09 -0.28 -0.33
H25 -0.47 3.62 -0.53 0.23 0.01 0.25